**Computed conformers of CC(C)(C)c1cccc(/N=C(/F)[C@@H]2CNCO2)c1 (isolated molecules, atoms numbered as in the SMILES, hydrogens last, from a machine-learned potential, ±0.1 kcal/mol)**

{"conformer": "1", "shape": "C1-C2-C5-C6 120°; C8-C9-N10-C11 127°; N10-C11-C13-C14 -137°", "relative_energy_kcal_per_mol": 0.00}
{"conformer": "2", "shape": "C1-C2-C5-C6 59°; C8-C9-N10-C11 -106°; N10-C11-C13-C14 92°", "relative_energy_kcal_per_mol": 0.27}
{"conformer": "3", "shape": "C1-C2-C5-C6 -178°; C8-C9-N10-C11 87°; N10-C11-C13-C14 67°", "relative_energy_kcal_per_mol": 0.89}
{"conformer": "4", "shape": "C1-C2-C5-C6 0°; C8-C9-N10-C11 84°; N10-C11-C13-C14 -108°", "relative_energy_kcal_per_mol": 0.91}
{"conformer": "5", "shape": "C1-C2-C5-C6 -3°; C8-C9-N10-C11 -98°; N10-C11-C13-C14 78°", "relative_energy_kcal_per_mol": 1.41}